Conformers (computed, isolated molecules, atoms numbered as in the SMILES, hydrogens last, from a machine-learned potential, ±0.4 kJ/mol):

C=C[C@H]1CC[C@H](C(N)=O)[C@H](Br)C1:

| conformer | shape | energy above the lowest (kJ/mol) |
| --- | --- | --- |
| 1 | C1-C2-C3-C4 119°; C5-C6-C7-N8 -4°; C6-C7-N8-H22 -17°; C2 on C3 equatorial; C7 on C6 equatorial; Br11 on C10 axial | 0.00 |
| 2 | C1-C2-C3-C4 -1°; C5-C6-C7-N8 -4°; C6-C7-N8-H22 -17°; C2 on C3 equatorial; C7 on C6 equatorial; Br11 on C10 axial | 1.18 |
| 3 | C1-C2-C3-C4 120°; C5-C6-C7-N8 174°; C6-C7-N8-H22 -8°; C2 on C3 equatorial; C7 on C6 equatorial; Br11 on C10 axial | 7.63 |
| 4 | C1-C2-C3-C4 10°; C5-C6-C7-N8 125°; C6-C7-N8-H22 22°; C2 on C3 axial; C7 on C6 axial; Br11 on C10 equatorial | 8.10 |
| 5 | C1-C2-C3-C4 -3°; C5-C6-C7-N8 176°; C6-C7-N8-H22 17°; C2 on C3 equatorial; C7 on C6 equatorial; Br11 on C10 axial | 8.10 |

C=C[C@H]1CC[C@H](C(N)=O)[C@@H](Br)C1:

| conformer | shape | energy above the lowest (kJ/mol) |
| --- | --- | --- |
| 1 | C1-C2-C3-C4 121°; C5-C6-C7-N8 119°; C6-C7-N8-H22 171°; C2 on C3 equatorial; C7 on C6 equatorial; Br11 on C10 equatorial | 0.00 |
| 2 | C1-C2-C3-C4 -121°; C5-C6-C7-N8 119°; C6-C7-N8-H22 21°; C2 on C3 equatorial; C7 on C6 equatorial; Br11 on C10 equatorial | 1.21 |
| 3 | C1-C2-C3-C4 122°; C5-C6-C7-N8 -107°; C6-C7-N8-H22 -175°; C2 on C3 equatorial; C7 on C6 equatorial; Br11 on C10 equatorial | 8.16 |
| 4 | C1-C2-C3-C4 124°; C5-C6-C7-N8 105°; C6-C7-N8-H22 175° | 26.31 |
| 5 | C1-C2-C3-C4 117°; C5-C6-C7-N8 67°; C6-C7-N8-H22 11° | 29.05 |

C=C[C@H]1CC[C@H](C=O)[C@H](C(F)(F)F)C1:

| conformer | shape | energy above the lowest (kJ/mol) |
| --- | --- | --- |
| 1 | C1-C2-C3-C4 -139°; C5-C6-C7-O8 0°; C6-C9-C10-F11 -75°; C2 on C3 axial; C7 on C6 axial; C10 on C9 equatorial | 0.00 |
| 2 | C1-C2-C3-C4 10°; C5-C6-C7-O8 -1°; C6-C9-C10-F11 166°; C2 on C3 axial; C7 on C6 axial; C10 on C9 equatorial | 0.37 |
| 3 | C1-C2-C3-C4 120°; C5-C6-C7-O8 5°; C6-C9-C10-F11 -63°; C2 on C3 equatorial; C7 on C6 equatorial; C10 on C9 axial | 0.41 |
| 4 | C1-C2-C3-C4 -121°; C5-C6-C7-O8 4°; C6-C9-C10-F11 60°; C2 on C3 equatorial; C7 on C6 equatorial; C10 on C9 axial | 2.30 |
| 5 | C1-C2-C3-C4 120°; C5-C6-C7-O8 144°; C6-C9-C10-F11 -61°; C2 on C3 equatorial; C7 on C6 equatorial; C10 on C9 axial | 3.73 |

C=C[C@H]1CC[C@H](C=O)[C@@H](C(F)(F)F)C1:

| conformer | shape | energy above the lowest (kJ/mol) |
| --- | --- | --- |
| 1 | C1-C2-C3-C4 119°; C5-C6-C7-O8 98°; C6-C9-C10-F11 -59°; C2 on C3 equatorial; C7 on C6 equatorial; C10 on C9 equatorial | 0.00 |
| 2 | C1-C2-C3-C4 -122°; C5-C6-C7-O8 98°; C6-C9-C10-F11 62°; C2 on C3 equatorial; C7 on C6 equatorial; C10 on C9 equatorial | 1.28 |
| 3 | C1-C2-C3-C4 -2°; C5-C6-C7-O8 97°; C6-C9-C10-F11 -178°; C2 on C3 equatorial; C7 on C6 equatorial; C10 on C9 equatorial | 1.54 |
| 4 | C1-C2-C3-C4 -121°; C5-C6-C7-O8 -123°; C6-C9-C10-F11 179° | 15.05 |
| 5 | C1-C2-C3-C4 123°; C5-C6-C7-O8 -105°; C6-C9-C10-F11 -52° | 15.25 |

C=C[C@H]1CC[C@@H](C=O)[C@H](C(F)(F)F)C1:

| conformer | shape | energy above the lowest (kJ/mol) |
| --- | --- | --- |
| 1 | C1-C2-C3-C4 -137°; C5-C6-C7-O8 -98°; C6-C9-C10-F11 58°; C2 on C3 axial; C7 on C6 equatorial; C10 on C9 equatorial | 0.00 |
| 2 | C1-C2-C3-C4 11°; C5-C6-C7-O8 -99°; C6-C9-C10-F11 59°; C2 on C3 axial; C7 on C6 equatorial; C10 on C9 equatorial | 1.01 |
| 3 | C1-C2-C3-C4 121°; C5-C6-C7-O8 -98°; C6-C9-C10-F11 -61°; C2 on C3 axial; C7 on C6 equatorial; C10 on C9 equatorial | 2.54 |
| 4 | C1-C2-C3-C4 9°; C5-C6-C7-O8 33°; C6-C9-C10-F11 62°; C2 on C3 axial; C7 on C6 equatorial; C10 on C9 equatorial | 4.42 |
| 5 | C1-C2-C3-C4 118°; C5-C6-C7-O8 100°; C6-C9-C10-F11 -68° | 12.34 |

C=C[C@H]1CC[C@H](F)[C@H](OC)C1:

| conformer | shape | energy above the lowest (kJ/mol) |
| --- | --- | --- |
| 1 | C1-C2-C3-C4 119°; C6-C8-O9-C10 86°; C2 on C3 equatorial; F7 on C6 equatorial; O9 on C8 axial | 0.00 |
| 2 | C1-C2-C3-C4 -2°; C6-C8-O9-C10 87°; C2 on C3 equatorial; F7 on C6 equatorial; O9 on C8 axial | 1.13 |
| 3 | C1-C2-C3-C4 -121°; C6-C8-O9-C10 156°; C2 on C3 equatorial; F7 on C6 equatorial; O9 on C8 axial | 3.99 |
| 4 | C1-C2-C3-C4 -1°; C6-C8-O9-C10 155°; C2 on C3 equatorial; F7 on C6 equatorial; O9 on C8 axial | 4.14 |
| 5 | C1-C2-C3-C4 11°; C6-C8-O9-C10 67°; C2 on C3 axial; F7 on C6 axial; O9 on C8 equatorial | 8.03 |